Tautomeric equilibria (computed, isolated molecules, 298.15 K, ±2 kJ/mol):

tautomer A,tautomer B,ΔH (A to B) (kJ/mol),ΔG (A to B) (kJ/mol)
C=C(O)OCC(C)(C)C#N,CC(=O)OCC(C)(C)C#N,-108.5,-110.9
C=C(O)OCC(C)(C)C(C)=O,CC(=O)OCC(C)(C)C(C)=O,-107.8,-111.7
C=C(O)C(C)(C)COC(C)=O,CC(=O)OCC(C)(C)C(C)=O,-47.3,-50.3
C=C(O)OCC(C)(C)C(=C)O,CC(=O)OCC(C)(C)C(C)=O,-158.3,-160.1
C=C(O)OCC(C)(C)C(F)(F)F,CC(=O)OCC(C)(C)C(F)(F)F,-107.5,-110.2
C=C(O)OCC(C)(C)C(=N)O,CC(=O)OCC(C)(C)C(N)=O,-160.8,-161.6
C=C(O)OCC(C)(C)C(N)=O,CC(=O)OCC(C)(C)C(N)=O,-105.1,-109.0
CC(=O)OCC(C)(C)C(=N)O,CC(=O)OCC(C)(C)C(N)=O,-50.0,-48.5
C=C(O)OCC(C)(C)C1CC1,CC(=O)OCC(C)(C)C1CC1,-108.4,-109.1
C=C(O)OCC(C)(C)CN,CC(=O)OCC(C)(C)CN,-111.5,-111.3